# Reaction enthalpies from bond strengths (computed, gas phase, 298.15 K, bond dissociation enthalpies in kJ/mol, machine-learned potential, ±3 kJ/mol)

CN(C)CC(O)(C#N)c1ccc(F)cc1 + ammonia (N) -> CN(C)N + CC(O)(C#N)c1ccc(F)cc1
Broken: N-C in CN(C)CC(O)(C#N)c1ccc(F)cc1 353.0, N-H in ammonia (N) 448.6
Formed: N-N in CN(C)N 260.9, C-H in CC(O)(C#N)c1ccc(F)cc1 436.9
ΔH = 801.6 - 697.8 = 103.8 kJ/mol